Geometry (computed, gas phase, Å, at the energy minimum):

**C=C[C@H]1CC[C@@H]2NCCC[C@@H]12, C10H17N**

28
C=C[C@H]1CC[C@@H]2NCCC[C@@H]12 C10H17N
C 1.497 -1.001 -1.856
H 0.927 1.148 1.954
C -1.335 -1.138 1.323
C 0.192 -1.753 -2.090
C -0.730 -0.920 -0.052
C 0.104 0.900 1.282
H 1.936 -0.734 -2.819
H -1.211 2.093 -0.033
H -1.385 -0.242 -0.630
H 1.033 3.486 1.512
H 0.661 0.967 -1.553
H -0.192 4.253 0.360
H 1.188 -0.884 0.802
C 0.553 -0.168 0.268
H -2.398 -1.379 1.295
H -0.814 -1.969 1.799
H 2.196 -1.668 -1.347
H -1.936 0.828 2.065
C 0.188 3.366 0.846
H -0.777 0.020 3.096
C -1.051 0.191 2.057
N -0.421 -2.117 -0.812
C -0.360 2.169 0.639
C 1.273 0.248 -1.001
H -0.475 -1.117 -2.693
H 0.380 -2.665 -2.656
H -1.264 -2.652 -0.979
H 2.220 0.742 -0.778

Rotational constants (GHz): 1.726, 0.902, 0.660

**S/C=C/CBr, C3H5BrS**

10
S/C=C/CBr C3H5BrS
H 0.371 1.474 0.966
C 0.015 -0.338 -0.042
C 0.166 0.222 -1.403
C 0.151 0.416 1.052
Br -1.547 0.199 -2.366
S 0.018 -0.097 2.716
H 0.830 -0.365 -2.029
H 0.482 1.260 -1.392
H -0.268 -1.379 2.460
H -0.220 -1.392 0.038

Rotational constants (GHz): 11.322, 0.685, 0.665

**S/C=C\CBr, C3H5BrS**

10
S/C=C\CBr C3H5BrS
C -0.713 -0.366 0.292
H -1.553 -0.678 0.898
S 1.417 -1.088 -1.329
Br 1.059 1.547 1.506
H -1.228 1.695 0.565
C -0.029 -1.307 -0.371
C -0.393 1.078 0.256
H 1.823 0.058 -0.767
H -0.353 -2.338 -0.335
H -0.030 1.398 -0.716

Rotational constants (GHz): 5.006, 1.174, 1.014

**COC(=O)c1nc([C@H](N)S(C)(=O)=O)c(OC(F)(F)F)o1, C8H9F3N2O6S**

29
COC(=O)c1nc([C@H](N)S(C)(=O)=O)c(OC(F)(F)F)o1 C8H9F3N2O6S
N -0.183 -0.337 0.591
F -2.028 0.088 -3.366
O 2.455 0.919 -2.125
C 2.997 -0.544 -0.036
C -1.246 0.187 4.640
C -1.369 0.888 2.434
N 0.509 -2.368 -1.333
H -0.760 -0.609 5.191
S 2.432 -0.452 -1.707
O -1.373 1.478 0.098
O -2.090 1.802 2.729
H 0.405 -0.803 -2.709
H 2.457 0.172 0.574
C -0.838 0.996 -1.046
H -0.912 1.161 4.987
F -3.268 1.368 -2.177
H 4.055 -0.293 -0.084
F -2.258 2.158 -3.907
C -0.932 0.618 1.041
O 3.128 -1.457 -2.463
H -2.326 0.122 4.733
C -0.107 -0.110 -0.773
O -1.062 1.700 -2.171
C 0.686 -0.986 -1.670
H 2.869 -1.557 0.334
H 0.594 -2.513 -0.335
C -2.161 1.324 -2.901
H 1.182 -2.944 -1.821
O -0.856 -0.008 3.271

Rotational constants (GHz): 0.320, 0.260, 0.163

**OCCNCBr, C3H8BrNO**

14
OCCNCBr C3H8BrNO
C -1.986 0.303 0.164
C 0.227 -0.645 -0.069
H 1.735 -0.404 1.438
H -0.082 -1.634 0.273
N -0.644 0.354 0.521
H -2.416 -0.679 0.317
H 2.316 -1.143 -0.061
H -2.567 1.082 0.637
H 2.131 0.953 -0.987
O 2.074 0.924 -0.030
C 1.655 -0.379 0.354
H -0.242 1.277 0.427
Br -2.358 0.624 -1.820
H 0.156 -0.633 -1.164

Rotational constants (GHz): 5.280, 0.869, 0.815

**C=CCCCCCCl, C7H13Cl**

21
C=CCCCCCCl C7H13Cl
H -1.837 1.978 0.061
C -1.326 1.368 0.809
H -1.656 2.781 2.416
H 0.358 -2.907 -0.279
C 1.003 -2.151 -0.718
H -0.095 -1.708 -2.478
H -0.275 1.701 2.670
C 0.342 -1.170 -1.634
H 0.287 -0.047 0.915
H 2.971 -1.408 -0.818
Cl 0.267 3.538 1.324
C -0.837 2.262 1.928
H -2.075 0.696 1.239
H -1.497 -1.053 -0.517
H 2.719 -2.883 0.266
H -1.284 0.236 -1.685
C -0.758 -0.365 -0.940
H 1.093 -0.489 -2.041
H 0.525 1.220 -0.269
C 2.298 -2.148 -0.405
C -0.225 0.548 0.155

Rotational constants (GHz): 3.063, 0.609, 0.561